Acidities, computed (isolated molecules, 298.15 K, ±0.7 kcal/mol):

O=S(=O)(NC1CNCSC1)C1(S)CCCS1

ion formed	atom	deprotonation enthalpy (kcal/mol)
O=S(=O)(NC1CNCSC1)C1([S-])CCCS1	S	327.5
O=S(=O)([N-]C1CNCSC1)C1(S)CCCS1	N	334.5

O=S(=O)(NC1COCC2OCCCCC12)C1CCCCC1

ion formed	atom	deprotonation enthalpy (kcal/mol)
O=S(=O)([N-]C1COCC2OCCCCC12)C1CCCCC1	N	340.1
O=S(=O)(NC1COCC2OCCCCC12)[C-]1CCCCC1	C	367.2

O=S(=O)(NC1NC2CCCCC2S1)c1nnon1

ion formed	atom	deprotonation enthalpy (kcal/mol)
O=S(=O)([N-]C1NC2CCCCC2S1)c1nnon1	N	325.3
O=S(=O)(NC1[N-]C2CCCCC2S1)c1nnon1	N	349.2